# Bond strengths (computed, isolated molecules, 298.15 K, ±0.02 eV)

## NCCNC(=O)CN

bond: radicals formed | bond dissociation enthalpy (eV)
- N-H: NCC[N]C(=O)CN + hydrogen atom, [H] | 4.669
- N-H: [NH]CC(=O)NCCN + hydrogen atom, [H] | 4.319
- N-H: [NH]CCNC(=O)CN + hydrogen atom, [H] | 4.318
- C-N: [CH2]CN + [NH]C(=O)CN | 4.282
- C-N: [NH]CCN + NC[C]=O | 4.225
- C-H: NC[CH]NC(=O)CN + hydrogen atom, [H] | 3.991
- C-H: N[CH]CNC(=O)CN + hydrogen atom, [H] | 3.931
- C-N: amino radical, [NH2] + [CH2]CNC(=O)CN | 3.780
- C-N: [CH2]C(=O)NCCN + amino radical, [NH2] | 3.620
- C-H: N[CH]C(=O)NCCN + hydrogen atom, [H] | 3.592
- C-C: NCCN[C]=O + [CH2]N | 3.534
- C-C: [CH2]N + [CH2]NC(=O)CN | 3.316

## NCCNC(=O)CO

- N-H: NCC[N]C(=O)CO + hydrogen atom, [H] | 4.694
- O-H: NCCNC(=O)C[O] + hydrogen atom, [H] | 4.601
- N-H: [NH]CCNC(=O)CO + hydrogen atom, [H] | 4.351
- C-N: [NH]CCN + O=[C]CO | 4.340
- C-N: [CH2]CN + [NH]C(=O)CO | 4.315
- C-H: NC[CH]NC(=O)CO + hydrogen atom, [H] | 4.023
- C-H: N[CH]CNC(=O)CO + hydrogen atom, [H] | 4.022
- C-O: [CH2]C(=O)NCCN + hydroxyl radical, [OH] | 4.012
- C-N: amino radical, [NH2] + [CH2]CNC(=O)CO | 3.833
- C-C: NCCN[C]=O + [CH2]O | 3.740
- C-H: NCCNC(=O)[CH]O + hydrogen atom, [H] | 3.692
- C-C: [CH2]N + [CH2]NC(=O)CO | 3.411

## NCCNC(=O)COC(F)(F)F

- C-F: NCCNC(=O)CO[C](F)F + fluorine atom, [F] | 5.555
- N-H: NCC[N]C(=O)COC(F)(F)F + hydrogen atom, [H] | 4.861
- C-O: NCCNC(=O)C[O] + F[C](F)F | 4.471
- C-N: [CH2]CN + [NH]C(=O)COC(F)(F)F | 4.428
- C-N: [NH]CCN + O=[C]COC(F)(F)F | 4.395
- N-H: [NH]CCNC(=O)COC(F)(F)F + hydrogen atom, [H] | 4.355
- C-H: NCCNC(=O)[CH]OC(F)(F)F + hydrogen atom, [H] | 4.098
- C-O: [CH2]C(=O)NCCN + [O]C(F)(F)F | 4.094
- C-H: NC[CH]NC(=O)COC(F)(F)F + hydrogen atom, [H] | 4.018
- C-H: N[CH]CNC(=O)COC(F)(F)F + hydrogen atom, [H] | 3.966
- C-N: amino radical, [NH2] + [CH2]CNC(=O)COC(F)(F)F | 3.817
- C-C: NCCN[C]=O + [CH2]OC(F)(F)F | 3.795
- C-C: [CH2]N + [CH2]NC(=O)COC(F)(F)F | 3.388